# Bond strengths (computed, isolated molecules, 298.15 K, ±1.7 kJ/mol)

## CN(C)CN

bond: radicals formed; bond dissociation enthalpy (kJ/mol)
- C-N: [CH3] + C[N]CN; 327.0
- C-N: C[N]C + [CH2]N; 314.5
- C-N: [CH2]N(C)C + [NH2]; 336.0
- C-H: [CH2]N(C)CN + [H]; 384.0
- C-H: CN(C)[CH]N + [H]; 385.6
- N-H: CN(C)C[NH] + [H]; 420.6

## CP(C)CN

- C-P: [CH3] + C[P]CN; 311.0
- C-P: C[P]C + [CH2]N; 269.3
- C-N: [CH2]P(C)C + [NH2]; 331.0
- C-H: [CH2]P(C)CN + [H]; 404.7
- C-H: CP(C)[CH]N + [H]; 368.5
- N-H: CP(C)C[NH] + [H]; 407.4

## Cc1ccc(CN)cc1

- C-C: [CH3] + NCc1cc[c]cc1; 431.9
- C-C: Cc1cc[c]cc1 + [CH2]N; 398.6
- C-N: [CH2]c1ccc(C)cc1 + [NH2]; 304.8
- C-H: [CH2]c1ccc(CN)cc1 + [H]; 373.7
- C-H: Cc1[c]cc(CN)cc1 + [H]; 469.5
- C-H: Cc1c[c]c(CN)cc1 + [H]; 469.7
- C-H: Cc1ccc([CH]N)cc1 + [H]; 336.4
- N-H: Cc1ccc(C[NH])cc1 + [H]; 418.7

## N#CCN

- C-C: [C]#N + [CH2]N; 469.6
- C-N: [CH2]C#N + [NH2]; 325.7
- C-H: N#C[CH]N + [H]; 350.9
- N-H: N#CC[NH] + [H]; 429.6